## Calculated conformers (isolated molecules, atoms numbered as in the SMILES, hydrogens last, ±0.1 kcal/mol)

### COC(=O)[C@]12C[C@@H](C#C[C@H]3CO3)CCCO[C@H]1[C@H](SC)C2

| conformer | shape | energy above the lowest (kcal/mol) |
| --- | --- | --- |
| 1 | C1-O2-C3-O4 0°; O2-C3-C5-C6 -53°; C17-C18-S19-C20 71° | 0.00 |
| 2 | C1-O2-C3-O4 0°; O2-C3-C5-C6 -46°; C17-C18-S19-C20 -61° | 0.31 |
| 3 | C1-O2-C3-O4 -1°; O2-C3-C5-C6 159°; C17-C18-S19-C20 -61° | 1.23 |
| 4 | C1-O2-C3-O4 0°; O2-C3-C5-C6 -50°; C17-C18-S19-C20 71° | 1.44 |
| 5 | C1-O2-C3-O4 0°; O2-C3-C5-C6 -53°; C17-C18-S19-C20 180° | 2.22 |

### COC(=O)[C@]12C[C@H](C(F)F)[C@H]1CS[C@H]2S(N)(=O)=O

| conformer | shape | energy above the lowest (kcal/mol) |
| --- | --- | --- |
| 1 | C1-O2-C3-O4 2°; O2-C3-C5-C6 -3°; C6-C7-C8-F9 -171°; S13-C14-S15-N16 -74°; C14-S15-N16-H30 69° | 0.00 |
| 2 | C1-O2-C3-O4 2°; O2-C3-C5-C6 15°; C6-C7-C8-F9 -170°; S13-C14-S15-N16 -78°; C14-S15-N16-H30 121° | 0.21 |
| 3 | C1-O2-C3-O4 -3°; O2-C3-C5-C6 -173°; C6-C7-C8-F9 -168°; S13-C14-S15-N16 -74°; C14-S15-N16-H30 -112° | 0.24 |
| 4 | C1-O2-C3-O4 0°; O2-C3-C5-C6 -10°; C6-C7-C8-F9 -170°; S13-C14-S15-N16 179°; C14-S15-N16-H30 110° | 0.88 |

### COC(=O)[C@]12C[C@H](C(F)F)[C@@H]1CS[C@@H]2S(N)(=O)=O

| conformer | shape | energy above the lowest (kcal/mol) |
| --- | --- | --- |
| 1 | C1-O2-C3-O4 6°; O2-C3-C5-C6 -19°; C6-C7-C8-F9 69°; S13-C14-S15-N16 -30°; C14-S15-N16-H30 -54°; hydrogen bond N16-H···O4 2.07 Å | 0.00 |
| 2 | C1-O2-C3-O4 -8°; O2-C3-C5-C6 132°; C6-C7-C8-F9 -167°; S13-C14-S15-N16 -175°; C14-S15-N16-H30 -137° | 0.14 |
| 3 | C1-O2-C3-O4 9°; O2-C3-C5-C6 -58°; C6-C7-C8-F9 72°; S13-C14-S15-N16 54°; C14-S15-N16-H30 -110° | 0.51 |
| 4 | C1-O2-C3-O4 1°; O2-C3-C5-C6 -13°; C6-C7-C8-F9 -90°; S13-C14-S15-N16 -31°; C14-S15-N16-H30 -54°; hydrogen bond N16-H···O4 2.03 Å | 0.92 |

### COC(=O)[C@]12C[C@H]([C@@H](N)C(=O)CS(=O)(=O)CN)C[C@]1(N)O[C@@H](Cl)N2

| conformer | shape | energy above the lowest (kcal/mol) |
| --- | --- | --- |
| 1 | C1-O2-C3-O4 -3°; O2-C3-C5-C6 -66°; C6-C7-C8-N9 60°; C7-C8-N9-H32 76°; C7-C8-C10-O11 -13°; hydrogen bond N17-H···O4 2.07 Å | 0.00 |
| 2 | C1-O2-C3-O4 3°; O2-C3-C5-C6 -151°; C6-C7-C8-N9 49°; C7-C8-N9-H32 50°; C7-C8-C10-O11 36°; hydrogen bond N9-H···O14 2.29 Å | 0.94 |
| 3 | C1-O2-C3-O4 6°; O2-C3-C5-C6 129°; C6-C7-C8-N9 -58°; C7-C8-N9-H32 -164°; C7-C8-C10-O11 -104° | 1.25 |
| 4 | C1-O2-C3-O4 2°; O2-C3-C5-C6 160°; C6-C7-C8-N9 61°; C7-C8-N9-H32 40°; C7-C8-C10-O11 -23° | 4.09 |
| 5 | C1-O2-C3-O4 -4°; O2-C3-C5-C6 -76°; C6-C7-C8-N9 -57°; C7-C8-N9-H32 -161°; C7-C8-C10-O11 20°; hydrogen bond N9-H···O14 2.16 Å; hydrogen bond N9-H···O4 2.20 Å | 4.11 |

### COC(=O)[C@]12C[C@H]([C@@H](N)C(=O)CS(=O)(=O)CN)C[C@@]1(N)O[C@H](Cl)N2

| conformer | shape | energy above the lowest (kcal/mol) |
| --- | --- | --- |
| 1 | C1-O2-C3-O4 -5°; O2-C3-C5-C6 43°; C6-C7-C8-N9 174°; C7-C8-N9-H32 -54°; C7-C8-C10-O11 82°; hydrogen bond N9-H···O15 2.26 Å | 0.00 |
| 2 | C1-O2-C3-O4 0°; O2-C3-C5-C6 59°; C6-C7-C8-N9 59°; C7-C8-N9-H32 165°; C7-C8-C10-O11 99°; hydrogen bond N9-H···O15 2.25 Å | 2.69 |
| 3 | C1-O2-C3-O4 4°; O2-C3-C5-C6 -129°; C6-C7-C8-N9 -65°; C7-C8-N9-H32 51°; C7-C8-C10-O11 79°; hydrogen bond N9-H···O15 2.23 Å | 4.48 |
| 4 | C1-O2-C3-O4 6°; O2-C3-C5-C6 -77°; C6-C7-C8-N9 58°; C7-C8-N9-H32 -32°; C7-C8-C10-O11 5°; hydrogen bond N9-H···O15 2.25 Å; hydrogen bond N20-H···O4 2.14 Å | 6.88 |
| 5 | C1-O2-C3-O4 5°; O2-C3-C5-C6 -128°; C6-C7-C8-N9 -177°; C7-C8-N9-H32 -170°; C7-C8-C10-O11 -78° | 7.74 |

### COC(=O)[C@]12C[C@H](Cl)[C@@H]1C[C@H]2C#CC(=O)Cl

| conformer | shape | energy above the lowest (kcal/mol) |
| --- | --- | --- |
| 1 | C1-O2-C3-O4 -6°; O2-C3-C5-C6 -30° | 0.00 |
| 2 | C1-O2-C3-O4 -6°; O2-C3-C5-C6 -30° | 0.36 |
| 3 | C1-O2-C3-O4 -6°; O2-C3-C5-C6 -29° | 0.40 |
| 4 | C1-O2-C3-O4 3°; O2-C3-C5-C6 147° | 1.42 |